**Computed conformers (gas phase, atoms numbered as in the SMILES, hydrogens last, ±0.4 kJ/mol)**

Nc1ccccc1OC(F)(F)F:

conformer	shape	relative energy (kJ/mol)
1	H13-N1-C2-C3 -28°; C6-C7-O8-C9 81°; C7-O8-C9-F10 177°	0.00
2	H13-N1-C2-C3 27°; C6-C7-O8-C9 93°; C7-O8-C9-F10 -4°	8.21

CC(=O)Cc1cc(NC(C)=O)no1:

conformer	shape	relative energy (kJ/mol)
1	C1-C2-C4-C5 39°; C2-C4-C5-C6 90°; C6-C7-N8-C9 -2°; C7-N8-C9-C10 179°	0.00
2	C1-C2-C4-C5 42°; C2-C4-C5-C6 89°; C6-C7-N8-C9 0°; C7-N8-C9-C10 -180°	0.03
3	C1-C2-C4-C5 -31°; C2-C4-C5-C6 113°; C6-C7-N8-C9 -2°; C7-N8-C9-C10 -178°	0.08
4	C1-C2-C4-C5 -74°; C2-C4-C5-C6 -97°; C6-C7-N8-C9 -2°; C7-N8-C9-C10 180°	1.39
5	C1-C2-C4-C5 -170°; C2-C4-C5-C6 -98°; C6-C7-N8-C9 -3°; C7-N8-C9-C10 -178°	3.40

C=C[C@@]12CN[C@@]1(N(C)C)O[C@H](OCC)C2:

conformer	shape	relative energy (kJ/mol)
1	C1-C2-C3-C4 123°; N5-C6-N7-C8 78°; O10-C11-O12-C13 67°; C11-O12-C13-C14 176°	0.00
2	C1-C2-C3-C4 123°; N5-C6-N7-C8 78°; O10-C11-O12-C13 71°; C11-O12-C13-C14 84°	5.25
3	C1-C2-C3-C4 90°; N5-C6-N7-C8 84°; O10-C11-O12-C13 67°; C11-O12-C13-C14 179°	9.74
4	C1-C2-C3-C4 106°; N5-C6-N7-C8 84°; O10-C11-O12-C13 75°; C11-O12-C13-C14 -86°	13.34
5	C1-C2-C3-C4 92°; N5-C6-N7-C8 84°; O10-C11-O12-C13 68°; C11-O12-C13-C14 81°	14.96

CCC[C@@](O)(C=O)OC:

conformer	shape	relative energy (kJ/mol)
1	C1-C2-C3-C4 -178°; C2-C3-C4-O5 173°; C3-C4-O5-H17 128°; C3-C4-C6-O7 -121°; C3-C4-O8-C9 171°; hydrogen bond O5-H···O7 2.03 Å	0.00
2	C1-C2-C3-C4 -177°; C2-C3-C4-O5 173°; C3-C4-O5-H17 139°; C3-C4-C6-O7 -120°; C3-C4-O8-C9 63°; hydrogen bond O5-H···O7 2.07 Å	0.87
3	C1-C2-C3-C4 69°; C2-C3-C4-O5 -72°; C3-C4-O5-H17 135°; C3-C4-C6-O7 -129°; C3-C4-O8-C9 170°; hydrogen bond O5-H···O7 2.06 Å	2.36
4	C1-C2-C3-C4 -69°; C2-C3-C4-O5 -55°; C3-C4-O5-H17 147°; C3-C4-C6-O7 -132°; C3-C4-O8-C9 64°; hydrogen bond O5-H···O7 2.09 Å	4.24
5	C1-C2-C3-C4 86°; C2-C3-C4-O5 -60°; C3-C4-O5-H17 144°; C3-C4-C6-O7 -128°; C3-C4-O8-C9 65°; hydrogen bond O5-H···O7 2.10 Å	5.31

FC(F)(F)O[SiH2]OCCCl:

conformer	shape	relative energy (kJ/mol)
1	F1-C2-O5-Si6 -167°; C2-O5-Si6-O7 -148°; O5-Si6-O7-C8 63°; Si6-O7-C8-C9 170°; O7-C8-C9-Cl10 179°	0.00
2	F1-C2-O5-Si6 160°; C2-O5-Si6-O7 159°; O5-Si6-O7-C8 -65°; Si6-O7-C8-C9 -164°; O7-C8-C9-Cl10 -180°	0.28
3	F1-C2-O5-Si6 -176°; C2-O5-Si6-O7 180°; O5-Si6-O7-C8 -82°; Si6-O7-C8-C9 -119°; O7-C8-C9-Cl10 66°	0.57
4	F1-C2-O5-Si6 175°; C2-O5-Si6-O7 -176°; O5-Si6-O7-C8 63°; Si6-O7-C8-C9 -101°; O7-C8-C9-Cl10 -177°	1.00
5	F1-C2-O5-Si6 -48°; C2-O5-Si6-O7 179°; O5-Si6-O7-C8 -61°; Si6-O7-C8-C9 100°; O7-C8-C9-Cl10 65°	4.78

O=C(O)C/C=C/OCC1CC1:

conformer	shape	relative energy (kJ/mol)
1	O1-C2-O3-H12 0°; O1-C2-C4-C5 12°; C2-C4-C5-C6 124°; C5-C6-O7-C8 -1°; C6-O7-C8-C9 180°	0.00
2	O1-C2-O3-H12 0°; O1-C2-C4-C5 12°; C2-C4-C5-C6 124°; C5-C6-O7-C8 2°; C6-O7-C8-C9 178°	0.18
3	O1-C2-O3-H12 0°; O1-C2-C4-C5 9°; C2-C4-C5-C6 123°; C5-C6-O7-C8 4°; C6-O7-C8-C9 75°	2.82
4	O1-C2-O3-H12 0°; O1-C2-C4-C5 11°; C2-C4-C5-C6 125°; C5-C6-O7-C8 1°; C6-O7-C8-C9 178°	2.94
5	O1-C2-O3-H12 0°; O1-C2-C4-C5 -10°; C2-C4-C5-C6 -125°; C5-C6-O7-C8 -1°; C6-O7-C8-C9 79°	4.64